Conformers (computed, isolated molecules, atoms numbered as in the SMILES, hydrogens last, machine-learned potential, ±0.1 kcal/mol)

**FC(F)[C@H]1COCC[C@@H]2CCCC[C@@H]21**

conformer	shape	energy above the lowest (kcal/mol)
1	F1-C2-C4-C5 60°; C8 on C9 axial; C4 on C14 equatorial	0.00
2	F1-C2-C4-C5 -77°; C8 on C9 equatorial; C4 on C14 axial	0.23
3	F1-C2-C4-C5 164°; C8 on C9 equatorial; C4 on C14 axial	1.11
4	F1-C2-C4-C5 177°; C8 on C9 axial; C4 on C14 equatorial	1.44
5	F1-C2-C4-C5 62°; C8 on C9 axial; C4 on C14 equatorial	2.30

**FC(F)[C@H]1CS[C@H]2OC[C@H](OCc3n[nH]c4c3CC4)[C@H]21**

conformer	shape	energy above the lowest (kcal/mol)
1	F1-C2-C4-C5 175°; C9-C10-O11-C12 93°; C10-O11-C12-C13 72°; O11-C12-C13-N14 -105°	0.00
2	F1-C2-C4-C5 -46°; C9-C10-O11-C12 175°; C10-O11-C12-C13 -60°; O11-C12-C13-N14 129°	1.68
3	F1-C2-C4-C5 173°; C9-C10-O11-C12 85°; C10-O11-C12-C13 75°; O11-C12-C13-N14 -98°	2.31
4	F1-C2-C4-C5 65°; C9-C10-O11-C12 156°; C10-O11-C12-C13 70°; O11-C12-C13-N14 -103°	3.62

**FC(F)[C@H]1CS[C@H]2OC[C@H](OCc3n[nH]c4c3CC4)[C@@H]21**

conformer	shape	energy above the lowest (kcal/mol)
1	F1-C2-C4-C5 180°; C9-C10-O11-C12 83°; C10-O11-C12-C13 69°; O11-C12-C13-N14 -113°	0.00
2	F1-C2-C4-C5 58°; C9-C10-O11-C12 167°; C10-O11-C12-C13 -56°; O11-C12-C13-N14 115°	0.43
3	F1-C2-C4-C5 -180°; C9-C10-O11-C12 96°; C10-O11-C12-C13 -67°; O11-C12-C13-N14 97°	0.71
4	F1-C2-C4-C5 62°; C9-C10-O11-C12 83°; C10-O11-C12-C13 167°; O11-C12-C13-N14 129°	1.82
5	F1-C2-C4-C5 -62°; C9-C10-O11-C12 80°; C10-O11-C12-C13 -179°; O11-C12-C13-N14 -111°	1.95

**FC(F)[C@H]1CSC[C@@](CCCc2nnns2)(C(F)(F)F)C1**

conformer	shape	energy above the lowest (kcal/mol)
1	F1-C2-C4-C5 -59°; C7-C8-C9-C10 -167°; C8-C9-C10-C11 -178°; C9-C10-C11-C12 63°; C10-C11-C12-N13 -123°; C2 on C4 equatorial; C9 on C8 axial; C17 on C8 equatorial	0.00
2	F1-C2-C4-C5 176°; C7-C8-C9-C10 -169°; C8-C9-C10-C11 177°; C9-C10-C11-C12 178°; C10-C11-C12-N13 -103°; C2 on C4 equatorial; C9 on C8 axial; C17 on C8 equatorial	0.38
3	F1-C2-C4-C5 58°; C7-C8-C9-C10 44°; C8-C9-C10-C11 179°; C9-C10-C11-C12 179°; C10-C11-C12-N13 51°; C2 on C4 equatorial; C9 on C8 axial; C17 on C8 equatorial	0.56
4	F1-C2-C4-C5 177°; C7-C8-C9-C10 57°; C8-C9-C10-C11 -174°; C9-C10-C11-C12 -178°; C10-C11-C12-N13 -87°; C2 on C4 equatorial; C9 on C8 axial; C17 on C8 equatorial	0.58
5	F1-C2-C4-C5 177°; C7-C8-C9-C10 61°; C8-C9-C10-C11 100°; C9-C10-C11-C12 -178°; C10-C11-C12-N13 -84°; C2 on C4 equatorial; C9 on C8 axial; C17 on C8 equatorial	2.15